Distorted molecules: calculated positions (Å) and forces (eV/Å, ±0.009); atoms in the order of the SMILES, hydrogens last

CC/C=C(\C)C(C)=O

Energy above the relaxed shape: 1.14 eV

atom,x (Å),y (Å),z (Å),Fx (eV/Å),Fy (eV/Å),Fz (eV/Å)
C1,-1.25,0.80,2.25,-0.77,3.21,-0.96
C2,-0.17,-0.10,1.83,2.48,-1.72,2.24
C3,0.34,0.21,0.50,-0.66,-2.61,-4.85
C4,0.08,-0.57,-0.73,2.82,5.03,5.18
C5,-0.61,-1.79,-0.67,-3.61,-2.08,-0.17
C6,0.70,-0.08,-1.97,-1.21,-1.45,0.27
C7,1.48,1.15,-2.03,-0.08,1.98,-1.32
O8,0.48,-0.72,-2.98,0.05,-0.43,-0.75
H9,-1.58,0.68,3.24,-0.36,-0.44,1.30
H10,-1.01,1.93,2.16,0.19,-1.66,0.13
H11,-2.10,0.73,1.59,-0.38,-0.39,-0.15
H12,0.75,0.07,2.56,-1.61,-0.42,-1.09
H13,-0.46,-1.20,2.00,0.38,1.64,-0.47
H14,0.95,1.08,0.38,0.00,0.34,0.12
H15,-1.12,-2.05,0.29,0.53,0.65,-0.56
H16,-1.40,-1.78,-1.44,0.20,-0.12,0.25
H17,-0.03,-2.63,-0.91,1.09,-1.07,-0.45
H18,2.38,1.14,-1.48,0.69,-0.02,1.13
H19,1.83,1.26,-3.07,-0.58,0.13,0.41
H20,0.82,2.00,-1.73,0.81,-0.56,-0.27

NC/C(CCc1ccccc1)=N\O

Energy above the relaxed shape: 4.54 eV

atom,x (Å),y (Å),z (Å),Fx (eV/Å),Fy (eV/Å),Fz (eV/Å)
N1,0.33,0.54,-2.03,2.83,-1.20,3.86
C2,-0.94,0.87,-1.58,-2.27,-1.73,1.37
C3,-0.86,1.74,-0.40,-6.41,0.80,5.07
C4,0.28,1.97,0.58,0.74,-1.82,-7.51
C5,0.45,0.97,1.61,9.13,-0.01,-3.03
C6,0.77,-0.43,1.06,-7.35,5.24,3.36
C7,1.88,-0.86,0.75,12.17,-2.59,-2.39
C8,2.15,-2.22,0.25,-1.41,1.31,-1.17
C9,1.01,-3.03,-0.04,3.78,0.97,0.42
C10,-0.15,-2.47,0.43,-2.75,-5.83,-1.20
C11,-0.28,-1.27,0.96,-4.45,1.12,1.75
N12,-2.09,2.11,0.26,4.01,-0.85,-3.04
O13,-3.17,1.82,-0.60,-1.51,0.49,1.19
H14,0.24,0.27,-2.92,0.35,-1.56,-3.63
H15,0.78,-0.25,-1.41,-1.18,2.02,-1.99
H16,-1.65,-0.08,-1.37,1.31,1.96,0.00
H17,-1.52,1.39,-2.31,-0.19,0.49,-0.89
H18,0.17,2.94,0.80,-0.24,3.51,1.86
H19,1.07,2.00,-0.32,-0.46,-0.34,2.59
H20,-0.26,0.97,2.23,-5.28,-0.15,4.68
H21,1.45,1.43,2.09,-1.92,-1.47,-0.10
H22,2.83,-0.13,0.88,-2.11,-1.93,-0.43
H23,3.14,-2.41,-0.17,-0.21,-0.21,0.51
H24,1.17,-4.02,-0.51,-0.60,0.79,0.46
H25,-1.01,-3.22,0.46,0.79,1.48,-0.15
H26,-1.30,-1.05,1.38,1.43,0.17,-0.60
H27,-3.97,2.16,-0.09,1.79,-0.65,-0.99

O=C[C@H]1C(=O)NC(=O)[C@H]1C1CC1

Energy above the relaxed shape: 11.65 eV

atom,x (Å),y (Å),z (Å),Fx (eV/Å),Fy (eV/Å),Fz (eV/Å)
O1,1.68,-2.13,1.24,-1.38,2.82,2.06
C2,1.10,-1.13,1.74,-4.30,-8.04,-9.06
C3,-0.45,-0.66,1.11,5.34,-6.42,15.72
C4,-0.77,0.61,2.11,-3.09,-4.46,-14.42
O5,-0.44,1.03,3.08,2.05,3.00,7.73
N6,-1.60,1.20,0.91,6.92,-4.14,3.41
C7,-1.48,0.56,-0.18,-6.43,-3.01,-9.50
O8,-2.30,0.69,-1.28,4.12,0.30,5.24
C9,-0.57,-0.85,-0.20,-4.78,4.36,-5.28
C10,0.53,-0.37,-1.01,5.60,-3.68,-3.32
C11,0.52,0.22,-2.42,-7.44,2.94,13.49
C12,1.32,0.95,-1.15,-17.23,-1.86,0.02
H13,1.46,-0.46,2.27,4.14,5.99,5.86
H14,-0.96,-1.60,1.83,0.80,2.47,-2.00
H15,-2.20,1.81,1.07,-7.09,7.53,1.20
H16,-1.20,-1.70,-0.62,0.91,1.50,0.57
H17,1.18,-1.33,-1.01,-0.20,1.79,-0.26
H18,-0.26,0.75,-2.75,-2.89,1.69,-0.77
H19,1.16,0.12,-2.98,11.30,-3.40,-10.34
H20,2.16,1.16,-0.96,12.12,1.66,1.85
H21,0.64,1.70,-0.48,1.52,-1.05,-2.20